Proton affinities of COC(=O)CC=CN, computed (gas phase, 298.15 K, machine-learned potential, ±0.02 eV)

ion formed,atom,proton affinity (eV)
COC(=O)CC=C[NH3+],N,9.521
COC(=[OH+])CC=CN,O,8.991